**Calculated conformers (isolated molecules, atoms numbered as in the SMILES, hydrogens last, ±0.4 kJ/mol)**

C[P@](C[N+](=O)[O-])[C@@H]1C[C@H]2CCNC[C@]2(O)C1

conformer: shape | ΔE (kJ/mol)
- 1: C1-P2-C3-N4 -58°; P2-C3-N4-O5 -97°; C1-P2-C7-C8 37°; C13-C14-O15-H33 36°; C8 on C9 equatorial; O15 on C14 axial; C16 on C14 equatorial; hydrogen bond O15-H···N12 2.16 Å | 0.00
- 2: C1-P2-C3-N4 -51°; P2-C3-N4-O5 75°; C1-P2-C7-C8 166°; C13-C14-O15-H33 36°; C8 on C9 equatorial; O15 on C14 axial; C16 on C14 equatorial; hydrogen bond O15-H···N12 2.16 Å | 0.42
- 3: C1-P2-C3-N4 86°; P2-C3-N4-O5 -76°; C1-P2-C7-C8 -75°; C13-C14-O15-H33 36°; C8 on C9 equatorial; O15 on C14 axial; C16 on C14 equatorial; hydrogen bond O15-H···N12 2.17 Å | 2.24
- 4: C1-P2-C3-N4 -52°; P2-C3-N4-O5 88°; C1-P2-C7-C8 -75°; C13-C14-O15-H33 -80°; C8 on C9 equatorial; O15 on C14 axial; C16 on C14 equatorial | 3.20

C[P@](C[N+](=O)[O-])[C@@H]1C[C@H]2CCNC[C@@]2(O)C1

- 1: C1-P2-C3-N4 -55°; P2-C3-N4-O5 88°; C1-P2-C7-C8 -69°; C13-C14-O15-H33 160°; C8 on C9 equatorial; O15 on C14 equatorial; C16 on C14 axial | 0.00
- 2: C1-P2-C3-N4 93°; P2-C3-N4-O5 102°; C1-P2-C7-C8 -180°; C13-C14-O15-H33 -60°; C8 on C9 equatorial; O15 on C14 equatorial; C16 on C14 axial | 10.07
- 3: C1-P2-C3-N4 -179°; P2-C3-N4-O5 -95°; C1-P2-C7-C8 50°; C13-C14-O15-H33 -61°; C8 on C9 equatorial; O15 on C14 equatorial; C16 on C14 axial | 10.51
- 4: C1-P2-C3-N4 86°; P2-C3-N4-O5 -77°; C1-P2-C7-C8 -67°; C13-C14-O15-H33 157°; C8 on C9 equatorial; O15 on C14 equatorial; C16 on C14 axial | 12.87
- 5: C1-P2-C3-N4 -52°; P2-C3-N4-O5 -89°; C1-P2-C7-C8 -74°; C13-C14-O15-H33 -170° | 14.46

Nc1ccc(CC[C@H](N)Br)cc1

- 1: H13-N1-C2-C3 -27°; C4-C5-C6-C7 -106°; C5-C6-C7-C8 56°; C6-C7-C8-N9 -174°; C7-C8-N9-H22 180° | 0.00
- 2: H13-N1-C2-C3 27°; C4-C5-C6-C7 109°; C5-C6-C7-C8 -60°; C6-C7-C8-N9 71°; C7-C8-N9-H22 178° | 2.64
- 3: H13-N1-C2-C3 -27°; C4-C5-C6-C7 -86°; C5-C6-C7-C8 178°; C6-C7-C8-N9 -172°; C7-C8-N9-H22 -55° | 4.89
- 4: H13-N1-C2-C3 156°; C4-C5-C6-C7 65°; C5-C6-C7-C8 84°; C6-C7-C8-N9 -56°; C7-C8-N9-H22 -177° | 10.25
- 5: H13-N1-C2-C3 27°; C4-C5-C6-C7 -113°; C5-C6-C7-C8 64°; C6-C7-C8-N9 42°; C7-C8-N9-H22 175° | 14.83

COC(=O)[C@H](C)C(=O)O

- 1: C1-O2-C3-O4 -1°; O2-C3-C5-C6 -86°; C3-C5-C7-O8 -158°; C5-C7-O9-H17 -8°; hydrogen bond O9-H···O4 1.77 Å | 0.00
- 2: C1-O2-C3-O4 4°; O2-C3-C5-C6 -170°; C3-C5-C7-O8 22°; C5-C7-O9-H17 -177° | 1.40
- 3: C1-O2-C3-O4 -1°; O2-C3-C5-C6 80°; C3-C5-C7-O8 123°; C5-C7-O9-H17 179° | 1.45
- 4: C1-O2-C3-O4 2°; O2-C3-C5-C6 177°; C3-C5-C7-O8 -132°; C5-C7-O9-H17 179° | 1.66
- 5: C1-O2-C3-O4 -5°; O2-C3-C5-C6 49°; C3-C5-C7-O8 -5°; C5-C7-O9-H17 178° | 5.59

17
COC(=O)[C@H](C)C(=O)O conformer 1, 0.00 kJ/mol
C -1.240 -2.507 0.169
O -1.219 -1.073 0.062
C -0.040 -0.511 0.299
O 0.951 -1.146 0.597
C -0.085 0.981 0.096
C 0.167 1.280 -1.392
C 0.918 1.783 0.924
O 0.719 2.944 1.154
O 2.034 1.166 1.313
H -2.254 -2.796 -0.079
H -0.988 -2.808 1.182
H -0.529 -2.944 -0.526
H -1.075 1.342 0.364
H 0.113 2.353 -1.552
H 1.152 0.927 -1.693
H -0.586 0.790 -2.005
H 1.962 0.218 1.089

17
COC(=O)[C@H](C)C(=O)O conformer 2, 1.40 kJ/mol
C -0.706 2.801 -0.093
O 0.061 1.630 0.214
C -0.214 0.570 -0.555
O -0.976 0.586 -1.485
C 0.575 -0.638 -0.095
C 0.478 -1.789 -1.092
C 0.046 -1.081 1.250
O -1.046 -0.839 1.687
O 0.947 -1.842 1.902
H -0.415 3.540 0.643
H -0.478 3.146 -1.098
H -1.767 2.580 -0.020
H 1.614 -0.338 0.041
H 1.074 -2.630 -0.748
H 0.842 -1.469 -2.065
H -0.557 -2.102 -1.207
H 0.521 -2.124 2.722

17
COC(=O)[C@H](C)C(=O)O conformer 3, 1.45 kJ/mol
C -1.935 1.246 1.249
O -0.842 0.426 0.819
C -0.432 0.656 -0.435
O -0.931 1.466 -1.170
C 0.690 -0.285 -0.822
C 0.123 -1.642 -1.221
C 1.695 -0.416 0.301
O 2.022 -1.440 0.834
O 2.216 0.784 0.626
H -2.113 0.976 2.282
H -1.670 2.297 1.162
H -2.814 1.048 0.641
H 1.195 0.187 -1.664
H 0.927 -2.306 -1.527
H -0.575 -1.523 -2.046
H -0.390 -2.100 -0.379
H 2.834 0.626 1.351

17
COC(=O)[C@H](C)C(=O)O conformer 4, 1.66 kJ/mol
C 0.825 2.668 -0.010
O 0.697 1.319 0.453
C 0.407 0.426 -0.503
O 0.287 0.700 -1.667
C 0.282 -0.964 0.089
C -0.128 -1.982 -0.969
C -0.699 -0.965 1.239
O -0.505 -1.454 2.318
O -1.866 -0.385 0.892
H -0.104 2.995 -0.470
H 1.048 3.258 0.871
H 1.629 2.741 -0.737
H 1.246 -1.225 0.523
H -0.185 -2.974 -0.527
H 0.602 -1.992 -1.774
H -1.095 -1.722 -1.392
H -2.442 -0.444 1.664

CS(=O)(=O)/C(=C/S)C1CC1

- 1: C1-S2-C5-C6 121°; C5-C6-S7-H15 -3°; S2-C5-C8-C9 -40° | 0.00
- 2: C1-S2-C5-C6 121°; C5-C6-S7-H15 180°; S2-C5-C8-C9 -48° | 0.66
- 3: C1-S2-C5-C6 116°; C5-C6-S7-H15 -177°; S2-C5-C8-C9 150° | 3.61
- 4: C1-S2-C5-C6 -116°; C5-C6-S7-H15 6°; S2-C5-C8-C9 -144° | 5.47

CS(=O)(=O)/C(=C\S)C1CC1

- 1: C1-S2-C5-C6 91°; C5-C6-S7-H15 8°; S2-C5-C8-C9 86° | 0.00
- 2: C1-S2-C5-C6 -74°; C5-C6-S7-H15 -13°; S2-C5-C8-C9 155° | 2.26
- 3: C1-S2-C5-C6 -133°; C5-C6-S7-H15 3°; S2-C5-C8-C9 65° | 3.27